Reaction enthalpies from bond strengths (calculated, isolated molecules, 298.15 K, bond dissociation enthalpies in kcal/mol, ±0.6 kcal/mol)

COc1ccc(CC=C=O)cc1 + BrBr → COc1ccc(Br)cc1 + O=C=CCBr: ΔH -4.2 kcal/mol
  broken: C-C in COc1ccc(CC=C=O)cc1 91.8, Br-Br in BrBr 46.0
  formed: C-Br in COc1ccc(Br)cc1 82.8, C-Br in O=C=CCBr 59.2